A distorted molecule: calculated positions (Å) and forces (kJ/mol/Å, ±0.9); atoms in the order of the SMILES, hydrogens last

CC(C)(C)/N=C\C=C\[C@@H]1CO1:

Energy above the relaxed shape: 114.0 kJ/mol

C1: at (-2.276, -0.144, -0.580); force (0.2, 1.8, -4.2)
C2: at (-1.203, -0.312, -1.657); force (-0.6, -0.2, 1.2)
C3: at (-0.537, 1.017, -2.014); force (-2.7, 1.3, -0.6)
C4: at (-1.871, -0.866, -2.915); force (1.1, 0.0, 1.4)
N5: at (-0.207, -1.324, -1.267); force (-4.5, -3.0, -2.2)
C6: at (0.547, -1.220, -0.245); force (6.6, 5.1, 1.0)
C7: at (0.672, -0.172, 0.776); force (2.1, -8.2, -6.7)
C8: at (1.531, -0.318, 1.793); force (-73.2, -18.6, -7.8)
C9: at (1.722, 0.692, 2.841); force (-260.2, -70.1, -212.0)
C10: at (2.946, 0.620, 3.462); force (274.3, 793.9, 392.3)
O11: at (1.889, 0.185, 4.174); force (-147.6, -189.0, 78.6)
H12: at (-1.886, 0.288, 0.339); force (-0.3, 0.6, 1.1)
H13: at (-3.069, 0.507, -0.950); force (1.2, -1.1, 0.6)
H14: at (-2.713, -1.112, -0.340); force (-0.5, -1.5, 0.6)
H15: at (0.251, 0.851, -2.747); force (1.3, -0.7, -0.9)
H16: at (-1.275, 1.689, -2.453); force (0.4, 0.1, 0.5)
H17: at (-0.100, 1.515, -1.152); force (1.0, 0.5, 0.6)
H18: at (-1.131, -1.006, -3.701); force (0.3, -0.4, -0.1)
H19: at (-2.325, -1.832, -2.701); force (-0.1, 0.9, -0.2)
H20: at (-2.642, -0.183, -3.273); force (-0.4, -0.4, -0.5)
H21: at (1.229, -2.056, -0.082); force (-0.9, 0.4, -0.4)
H22: at (0.074, 0.725, 0.716); force (-2.0, 1.9, 1.0)
H23: at (2.129, -1.220, 1.877); force (-0.1, 0.2, -0.1)
H24: at (1.091, 1.572, 2.779); force (39.0, 14.1, -1.3)
H25: at (3.812, 0.144, 3.277); force (216.9, -239.6, -91.6)
H26: at (3.289, 1.770, 3.961); force (-51.2, -288.0, -150.1)